## Conformers of C#C[C@@H]1C[C@H]1/C=C/c1ccc(F)cc1, computed (gas phase, atoms numbered as in the SMILES, hydrogens last, ±0.4 kJ/mol)

| conformer | shape | relative energy (kJ/mol) |
| --- | --- | --- |
| 1 | C4-C5-C6-C7 -148°; C6-C7-C8-C9 -13° | 0.0 |
| 2 | C4-C5-C6-C7 -19°; C6-C7-C8-C9 173° | 3.4 |
| 3 | C4-C5-C6-C7 43°; C6-C7-C8-C9 17° | 7.5 |